**Fish of single atoms of H, H14, computed**

Start (Å):
H 2.48 0.48 0.11
H 1.27 1.19 -0.00
H 0.10 1.69 -0.05
H -0.69 1.14 0.06
H -1.69 0.29 0.07
H -2.56 -0.50 -0.02
H -3.49 -1.16 0.05
H -3.53 0.10 0.13
H -3.51 1.20 -0.05
H -2.61 0.58 -0.01
H -0.79 -1.03 -0.01
H 0.23 -1.64 -0.00
H 1.31 -1.09 0.05
H 2.30 -0.62 -0.04

Relaxed: 7 H2
Energy released: 279 kcal/mol, ±2%

Relaxed positions (Å):
H 3.08 1.68 0.18
H 3.67 2.11 0.02
H 0.59 2.92 -0.07
H -0.13 2.76 -0.03
H -2.02 0.64 -0.08
H -3.54 -1.79 0.07
H -3.98 -2.39 0.07
H -5.51 0.27 0.12
H -5.67 0.99 0.24
H -2.71 0.91 -0.01
H -0.76 -2.35 -0.01
H -0.04 -2.29 -0.21
H 2.67 -1.65 0.13
H 3.17 -1.17 -0.15

* * *

**Spiral of single atoms of Si, Si29**

Start (Å):
Si -0.67 1.28 -0.04
Si -2.49 -0.11 -0.12
Si -1.85 -2.42 0.10
Si 0.33 -3.68 0.04
Si 2.51 -3.10 0.01
Si 4.20 -1.32 0.09
Si 4.78 0.94 -0.06
Si 3.98 3.25 -0.05
Si 2.30 4.91 -0.04
Si 0.02 5.85 0.01
Si -2.38 5.69 0.01
Si -4.50 4.47 -0.03
Si -6.24 2.78 0.02
Si -6.92 0.40 0.05
Si -7.06 -1.84 0.03
Si -6.35 -4.25 0.03
Si -4.76 -6.02 0.05
Si -2.61 -7.42 0.06
Si -0.43 -8.10 0.09
Si 2.07 -8.31 0.12
Si 4.47 -7.51 -0.00
Si 6.36 -6.15 -0.04
Si 8.15 -4.26 -0.02
Si 9.12 -1.98 -0.05
Si 9.27 0.36 0.01
Si 9.29 2.78 0.03
Si 8.37 5.12 -0.02
Si 7.00 7.10 0.02
Si 5.24 8.96 0.09

Relaxed: Si29
Energy released: 42.6 eV, ±2%

* * *

**Spring of single atoms of H and N, H12N12**

Start (Å):
H (1.12, 0.81, 0.15); N (0.32, 1.25, 0.30); H (-0.50, 1.21, 0.60); N (-1.13, 0.66, 0.67); H (-1.25, -0.08, 0.93); N (-1.08, -0.91, 1.05); H (-0.24, -1.29, 1.32); N (0.65, -1.29, 1.51); H (1.13, -0.51, 1.72); N (1.25, 0.25, 1.80); H (0.90, 1.00, 2.00); N (-0.02, 1.29, 2.14); H (-0.67, 1.24, 2.43); N (-1.23, 0.53, 2.57); H (-1.43, -0.39, 2.78); N (-0.76, -0.99, 2.92); H (0.06, -1.33, 3.12); N (0.73, -1.13, 3.25); H (1.23, -0.26, 3.48); N (1.27, 0.55, 3.68); H (0.67, 1.15, 3.83); N (-0.04, 1.38, 3.92); H (-0.90, 1.00, 4.26); N (-1.25, 0.37, 4.46)

Relaxed: H4N2, H3N2, 2 H2N2, HN2 and N2
Energy released: 11457 kJ/mol, ±2%

Heated to 2200 K, 1.5 ps at each temperature: H4N2, H3N2, 2 H2N2, 2 N2 and H

* * *

**Wheel of single atoms of B and N, B13N13**

Start (Å):
B 4.39 1.50 -0.09
N 3.49 3.10 0.02
B 2.31 4.12 0.05
N 0.80 4.57 -0.02
B -0.78 4.51 0.03
N -2.32 4.22 -0.01
B -3.51 2.97 -0.06
N -4.40 1.65 0.01
B -4.75 0.06 -0.01
N -4.34 -1.64 -0.04
B -3.56 -2.99 -0.10
N -2.44 -4.17 0.01
B -0.77 -4.49 0.04
N 0.75 -4.65 -0.04
B 2.47 -4.16 -0.05
N 3.47 -3.00 0.02
B 4.44 -1.57 0.02
N -3.16 -0.04 0.05
B -1.62 0.02 -0.05
N -0.05 -0.01 0.04
B 1.54 0.04 -0.05
N 3.14 -0.09 0.11
B -0.00 -3.16 0.07
N 0.03 -1.62 -0.00
B 0.03 1.63 -0.09
N -0.02 3.21 -0.09

Relaxed: B13N13
Energy released: 1146 kcal/mol, ±2%